**Conformers, computed (gas phase, atoms numbered as in the SMILES, hydrogens last, machine-learned potential, ±0.4 kJ/mol)**

CP(C)C[C@H](CC=O)c1ccccc1

conformer	shape	energy above the lowest (kJ/mol)
1	C1-P2-C4-C5 -166°; P2-C4-C5-C6 68°; C4-C5-C6-C7 72°; C5-C6-C7-O8 3°; C4-C5-C9-C10 -78°	0.00
2	C1-P2-C4-C5 77°; P2-C4-C5-C6 -166°; C4-C5-C6-C7 72°; C5-C6-C7-O8 6°; C4-C5-C9-C10 -116°	3.25
3	C1-P2-C4-C5 93°; P2-C4-C5-C6 69°; C4-C5-C6-C7 177°; C5-C6-C7-O8 138°; C4-C5-C9-C10 -78°	4.80
4	C1-P2-C4-C5 -180°; P2-C4-C5-C6 -68°; C4-C5-C6-C7 176°; C5-C6-C7-O8 134°; C4-C5-C9-C10 69°	5.97
5	C1-P2-C4-C5 75°; P2-C4-C5-C6 -173°; C4-C5-C6-C7 177°; C5-C6-C7-O8 -111°; C4-C5-C9-C10 -119°	7.51

CC(=O)Oc1ccc(N(C)C)[nH]1

conformer	shape	energy above the lowest (kJ/mol)
1	C1-C2-O4-C5 -176°; C2-O4-C5-C6 166°; C7-C8-N9-C10 121°; hydrogen bond N12-H···O3 2.06 Å	0.00
2	C1-C2-O4-C5 -180°; C2-O4-C5-C6 2°; C7-C8-N9-C10 -115°	7.32
3	C1-C2-O4-C5 -2°; C2-O4-C5-C6 88°; C7-C8-N9-C10 117°	19.12